Calculated conformers (gas phase, atoms numbered as in the SMILES, hydrogens last, from a machine-learned potential, ±0.4 kJ/mol)

**C1CC[C@H]2[C@H]3OCOC[C@H]3N[C@H]2OC1**

conformer: shape | energy above the lowest (kJ/mol)
1: C4 on C5 equatorial; N11 on C10 axial | 0.00
2: C4 on C5 equatorial; N11 on C10 axial | 10.01
3: C4 on C5 equatorial; N11 on C10 axial | 21.19
4: differs in other angles | 23.08

**C1CC[C@H]2[C@H]3OCOC[C@@H]3N[C@H]2OC1**

1: C4 on C5 equatorial; N11 on C10 equatorial | 0.00
2: C4 on C5 equatorial; N11 on C10 equatorial | 4.24
3: C4 on C5 equatorial; N11 on C10 equatorial | 5.59
4: differs in other angles | 20.40
5: differs in other angles | 26.02

**C1CC[C@H]2[C@@H]3OCOC[C@H]3N[C@H]2OC1**

1: C4 on C5 equatorial; N11 on C10 equatorial | 0.00
2: differs in other angles | 17.02
3: differs in other angles | 23.70
4: differs in other angles | 24.78
5: differs in other angles | 26.41

**C1CC[C@H]2[C@H](OC1)OC[C@@H]1CCN[C@H]12**

conformer: shape; energy above the lowest (kJ/mol)
1: differs in other angles; 0.00
2: differs in other angles; 0.84
3: differs in other angles; 3.07
4: differs in other angles; 12.59

**C1CC[C@H]2[C@H](OC1)OC[C@@H]1CCN[C@@H]12**

conformer: shape | energy above the lowest (kJ/mol)
1: differs in other angles | 0.00
2: C3 on C4 equatorial; O6 on C5 equatorial; C11 on C10 axial; N13 on C14 equatorial | 2.94
3: differs in other angles | 3.93
4: C3 on C4 equatorial; O6 on C5 equatorial; C11 on C10 axial; N13 on C14 equatorial | 5.00
5: differs in other angles | 5.24

**C1CC[C@H]2[C@H]3NCS[C@@]23CC1**

conformer: shape; energy above the lowest (kJ/mol)
1: differs in other angles; 0.00
2: differs in other angles; 14.82
3: differs in other angles; 20.13